## Reaction energies (calculated, isolated molecules, 298.15 K, ±0.7 kcal/mol)

reaction                                                                             type                                                 reaction enthalpy (kcal/mol)
NS(=O)(=O)C1CNCC([N+](=O)[O-])C1 + ClCl → NS(=O)(=O)C1CNCC(Cl)([N+](=O)[O-])C1 + Cl  chlorination of a saturated carbon                   -27.0
NS(=O)(=O)C1CNCC([N+](=O)[O-])C1 + 3 [H][H] → NC1CNCC(S(N)(=O)=O)C1 + 2 O            reduction of the nitro group with hydrogen           -104.0
NS(=O)(=O)C1CNCC([N+](=O)[O-])C1 + ClCl → NS(=O)(=O)C1CC([N+](=O)[O-])CNC1Cl + Cl    chlorination of a saturated carbon                   -31.6
NS(=O)(=O)C1COC(O)(O)N1 + ClCl → NS(=O)(=O)C1(Cl)COC(O)(O)N1 + Cl                    chlorination of a saturated carbon                   -26.5
NS(=O)(=O)C1COC(O)(O)N1 + ClCl → NS(=O)(=O)C1NC(O)(O)OC1Cl + Cl                      chlorination of a saturated carbon                   -31.0
NS(=O)(=O)C1COCN1 + ClCl → NS(=O)(=O)C1(Cl)COCN1 + Cl                                chlorination of a saturated carbon                   -28.1
NS(=O)(=O)C1COCN1 + ClCl → NS(=O)(=O)C1NCOC1Cl + Cl                                  chlorination of a saturated carbon                   -31.6
NS(=O)(=O)C1CSCN1 + ClCl → NS(=O)(=O)C1CSC(Cl)N1 + Cl                                chlorination of a saturated carbon                   -30.5
NS(=O)(=O)C1CSCN1 + ClCl → NS(=O)(=O)C1(Cl)CSCN1 + Cl                                chlorination of a saturated carbon                   -28.6
NS(=O)(=O)C1CSCN1 + OO → NS(=O)(=O)C1CS(=O)CN1 + O                                   oxidation of the sulfur atom with hydrogen peroxide  -53.6
NS(=O)(=O)C1Cc2ncoc2S1 + OO → NS(=O)(=O)C1Cc2ncoc2S1=O + O                           oxidation of the sulfur atom with hydrogen peroxide  -49.7
NS(=O)(=O)C1Cc2ncoc2S1 + ClCl → NS(=O)(=O)C1(Cl)Cc2ncoc2S1 + Cl                      chlorination of a saturated carbon                   -23.5
NS(=O)(=O)C1Cc2ncoc2S1 + ClCl → NS(=O)(=O)C1Sc2ocnc2C1Cl + Cl                        chlorination of a saturated carbon                   -27.3
NS(=O)(=O)C1Cc2ncoc2S1 + ClCl → NS(=O)(=O)C1Cc2nc(Cl)oc2S1 + Cl                      chlorination of the aromatic ring                    -25.3
NS(=O)(=O)C1Cc2ncoc2S1 + O[N+](=O)[O-] → NS(=O)(=O)C1Cc2nc([N+](=O)[O-])oc2S1 + O    nitration of the aromatic ring with nitric acid      -19.2